Conformers, calculated (isolated molecules, atoms numbered as in the SMILES, hydrogens last, machine-learned potential, ±0.4 kJ/mol)

ON[C@]12CCCO[C@H]1CCC2:

| conformer | shape | energy above the lowest (kJ/mol) |
| --- | --- | --- |
| 1 | H12-O1-N2-C3 126°; O1-N2-C3-C4 53°; N2 on C3 equatorial; C11 on C3 axial; C9 on C8 equatorial | 0.00 |
| 2 | H12-O1-N2-C3 -125°; O1-N2-C3-C4 -55°; N2 on C3 equatorial; C11 on C3 axial; C9 on C8 equatorial | 2.46 |
| 3 | H12-O1-N2-C3 122°; O1-N2-C3-C4 -68°; N2 on C3 equatorial; C11 on C3 axial; C9 on C8 equatorial | 4.01 |
| 4 | H12-O1-N2-C3 -127°; O1-N2-C3-C4 -158°; N2 on C3 equatorial; C11 on C3 axial; C9 on C8 equatorial | 7.52 |
| 5 | H12-O1-N2-C3 125°; O1-N2-C3-C4 -175°; N2 on C3 equatorial; C11 on C3 axial; C9 on C8 equatorial | 8.02 |

ON[C@]12CCCO[C@@H]1CCC2:

| conformer | shape | energy above the lowest (kJ/mol) |
| --- | --- | --- |
| 1 | H12-O1-N2-C3 -127°; O1-N2-C3-C4 -50°; N2 on C3 axial; C11 on C3 equatorial; C9 on C8 equatorial | 0.00 |
| 2 | H12-O1-N2-C3 126°; O1-N2-C3-C4 -76°; N2 on C3 axial; C11 on C3 equatorial; C9 on C8 equatorial | 10.26 |
| 3 | H12-O1-N2-C3 84°; O1-N2-C3-C4 46°; N2 on C3 axial; C11 on C3 equatorial; C9 on C8 equatorial | 16.81 |
| 4 | H12-O1-N2-C3 -123°; O1-N2-C3-C4 -169°; N2 on C3 axial; C11 on C3 equatorial; C9 on C8 equatorial | 18.17 |
| 5 | H12-O1-N2-C3 127°; O1-N2-C3-C4 -78° | 30.58 |

NC(=O)C1=C[C@H]1c1ccc(F)cc1:

| conformer | shape | energy above the lowest (kJ/mol) |
| --- | --- | --- |
| 1 | H14-N1-C2-O3 -7°; N1-C2-C4-C5 -167°; C5-C6-C7-C8 -150° | 0.00 |
| 2 | H14-N1-C2-O3 -175°; N1-C2-C4-C5 34°; C5-C6-C7-C8 -123° | 6.92 |

C=CCNC(=S)NN:

| conformer | shape | energy above the lowest (kJ/mol) |
| --- | --- | --- |
| 1 | C1-C2-C3-N4 121°; C2-C3-N4-C5 87°; C3-N4-C5-S6 6°; N4-C5-N7-N8 -12°; C5-N7-N8-H16 135° | 0.00 |
| 2 | C1-C2-C3-N4 -122°; C2-C3-N4-C5 -89°; C3-N4-C5-S6 -3°; N4-C5-N7-N8 -14°; C5-N7-N8-H16 -107° | 0.20 |
| 3 | C1-C2-C3-N4 -2°; C2-C3-N4-C5 -81°; C3-N4-C5-S6 -170°; N4-C5-N7-N8 173°; C5-N7-N8-H16 -29° | 3.51 |
| 4 | C1-C2-C3-N4 -120°; C2-C3-N4-C5 -84°; C3-N4-C5-S6 -8°; N4-C5-N7-N8 170°; C5-N7-N8-H16 -32° | 7.51 |
| 5 | C1-C2-C3-N4 -119°; C2-C3-N4-C5 -168°; C3-N4-C5-S6 8°; N4-C5-N7-N8 -170°; C5-N7-N8-H16 -81° | 8.49 |

CC(=O)OC[C@H](CN)[N+](=O)[O-]:

| conformer | shape | energy above the lowest (kJ/mol) |
| --- | --- | --- |
| 1 | C1-C2-O4-C5 -179°; C2-O4-C5-C6 78°; O4-C5-C6-C7 179°; C5-C6-C7-N8 -175°; C6-C7-N8-H20 -54° | 0.00 |
| 2 | C1-C2-O4-C5 -179°; C2-O4-C5-C6 77°; O4-C5-C6-C7 -178°; C5-C6-C7-N8 -43°; C6-C7-N8-H20 -69° | 0.62 |
| 3 | C1-C2-O4-C5 -176°; C2-O4-C5-C6 76°; O4-C5-C6-C7 178°; C5-C6-C7-N8 -173°; C6-C7-N8-H20 81° | 1.73 |
| 4 | C1-C2-O4-C5 180°; C2-O4-C5-C6 -98°; O4-C5-C6-C7 63°; C5-C6-C7-N8 173°; C6-C7-N8-H20 81° | 2.22 |
| 5 | C1-C2-O4-C5 -179°; C2-O4-C5-C6 80°; O4-C5-C6-C7 -176°; C5-C6-C7-N8 73°; C6-C7-N8-H20 58° | 5.97 |

CC(=O)c1cnc2cc3c(cc2c1C)OCN3:

| conformer | shape | energy above the lowest (kJ/mol) |
| --- | --- | --- |
| 1 | C1-C2-C4-C5 -26° | 0.00 |
| 2 | C1-C2-C4-C5 -137° | 8.01 |